# Enthalpies of isomers (computed, isolated molecules, 298.15 K)

## C9H12O3S (±0.6 kcal/mol)

isomer	relative enthalpy (kcal/mol)
CCc1cccc(OS(C)(=O)=O)c1	0.0
CCCOS(=O)(=O)c1ccccc1	3.3
CCc1cccc(S(=O)(=O)OC)c1	4.1
CCOc1cccc(S(C)(=O)=O)c1	10.6
Cc1cccc(OCS(C)(=O)=O)c1	13.6

## C13H20N2O (±0.3 kcal/mol)

isomer	relative enthalpy (kcal/mol)
CO/C(CCc1ccccc1)=N/CN(C)C	0.0
CO/C(CCc1ccccc1)=N\CN(C)C	4.0

## C15H17N5O (±0.3 kcal/mol)

isomer	relative enthalpy (kcal/mol)
O=C(/C(=C\C1CCCCC1)c1cnncn1)c1cnc[nH]1	0.0
O=C(/C(=C/C1CCCCC1)c1cnncn1)c1cnc[nH]1	0.2

## C5H12O2S2 (±0.19 kcal/mol)

isomer	relative enthalpy (kcal/mol)
CSC[C@H](CO)[S@](C)=O	0.0
CSC[C@H](CO)[S@@](C)=O	0.7

## C12H17NS (±0.2 kcal/mol)

isomer	relative enthalpy (kcal/mol)
CS[C@H]1CCC[C@@H](c2ccccc2)N1	0.0
CS[C@H]1CCC[C@H](c2ccccc2)N1	2.9

## C10H19OP (±0.2 kcal/mol)

isomer	relative enthalpy (kcal/mol)
CC(=O)[C@H]1CCCC[C@@H]1P(C)C	0.0
CC(=O)[C@H]1CCCC[C@H]1P(C)C	1.6

## C8H12ClF3O (±0.2 kcal/mol)

isomer	relative enthalpy (kcal/mol)
FC(F)(F)O[C@H]1CCC[C@H](Cl)CC1	0.0
FC(F)(F)O[C@H]1CCC[C@@H](Cl)CC1	0.3

## C11H13ClO (±0.2 kcal/mol)

isomer	relative enthalpy (kcal/mol)
COc1ccc([C@H]2CC[C@@H]2Cl)cc1	0.0
COc1ccc([C@H]2CC[C@H]2Cl)cc1	2.5